## Geometry, calculated (isolated molecules, Å, at the energy minimum)

### C=C/C=N/CC(C)C, C7H13N

Rotational constants (GHz): 5.843, 0.812, 0.763

21
C=C/C=N/CC(C)C C7H13N
C -0.4807 0.7143 1.4806
C 0.0544 -0.6051 0.9303
C 1.7674 -1.1749 -3.4819
C 1.9381 -0.6793 -2.2524
H 2.5087 -1.0420 -4.2551
H 0.8725 -1.7273 -3.7377
H 0.4778 -1.1842 1.7540
H 0.0371 -1.4155 -1.4738
H -0.3801 1.7838 -0.4053
H 2.8270 -0.1257 -1.9810
H -0.7756 -1.1851 0.4996
C -1.4885 0.4379 2.5881
N 1.1118 -0.3813 -0.0350
H -1.0475 -0.1532 3.3909
C -1.1033 1.5565 0.3762
H -1.8598 1.3679 3.0171
H 0.3696 1.2585 1.8989
H -1.4822 2.4975 0.7743
H -1.9420 1.0249 -0.0801
C 0.9411 -0.8547 -1.2044
H -2.3459 -0.1131 2.1967

### C=C/C=N\CC(C)C, C7H13N

Rotational constants (GHz): 5.150, 0.848, 0.777

21
C=C/C=N\CC(C)C C7H13N
H -0.6737 -1.6035 -1.5687
H 1.2811 -0.2095 -2.2271
C -0.3391 -0.1769 -0.0373
H -2.4396 -0.3001 -2.7724
C -0.7214 -0.5158 -1.4707
H -2.2216 1.0316 -1.6410
H -2.8585 -0.5131 -1.0720
C 0.9122 0.3610 2.5027
H -1.0939 -0.5789 0.6464
H 2.4528 -0.9001 1.6482
N 0.9687 -0.7326 0.2951
C 1.5741 0.5544 3.6485
H -0.0600 0.8104 2.3552
H 0.0282 -0.1861 -3.4756
C -2.1432 -0.0518 -1.7539
C 0.2633 0.1034 -2.4516
H 1.1660 1.1564 4.4465
H 0.2188 1.1938 -2.3939
C 1.4783 -0.4635 1.4328
H 2.5468 0.1072 3.8081
H -0.3393 0.9137 0.0808